# Calculated vibrations of C#CC(=O)C=O, C4H2O2 (gas phase, harmonic)

Harmonic vibrations (cm^-1): 107, 129, 215, 290, 500, 581, 662, 685, 715, 734, 1003, 1228, 1362, 1724, 1778, 2159, 2989, 3456
Zero-point energy: 29.0 kcal/mol
Entropy at 298.15 K (vibrations below 60 cm^-1 counted as 60): 326.3 J/(mol K)
Rotational constants (GHz): 5.132, 3.552, 2.099